Conformers, computed (isolated molecules, atoms numbered as in the SMILES, hydrogens last, machine-learned potential, ±0.1 kcal/mol)

C[C@H]1C[C@H]2CC[C@H](CO)NC[C@H]2CC[C@H]1CN

| conformer | shape | ΔE (kcal/mol) |
| --- | --- | --- |
| 1 | C6-C7-C8-O9 176°; C7-C8-O9-H32 172°; C14-C15-C16-N17 -70°; C15-C16-N17-H44 -173°; hydrogen bond N10-H···O9 2.28 Å | 0.00 |
| 2 | C6-C7-C8-O9 179°; C7-C8-O9-H32 32°; C14-C15-C16-N17 -46°; C15-C16-N17-H44 -178°; hydrogen bond O9-H···N10 2.17 Å | 1.21 |
| 3 | C6-C7-C8-O9 179°; C7-C8-O9-H32 40°; C14-C15-C16-N17 53°; C15-C16-N17-H44 171°; hydrogen bond O9-H···N10 2.18 Å | 1.33 |
| 4 | C6-C7-C8-O9 -176°; C7-C8-O9-H32 85°; C14-C15-C16-N17 -47°; C15-C16-N17-H44 -178° | 1.39 |
| 5 | C6-C7-C8-O9 -65°; C7-C8-O9-H32 -36°; C14-C15-C16-N17 -178°; C15-C16-N17-H44 176°; hydrogen bond O9-H···N10 2.26 Å | 1.43 |

C[C@H]1C[C@H]2CC[C@H](CO)NC[C@H]2CC[C@@H]1CN

| conformer | shape | ΔE (kcal/mol) |
| --- | --- | --- |
| 1 | C6-C7-C8-O9 179°; C7-C8-O9-H32 32°; C14-C15-C16-N17 67°; C15-C16-N17-H44 58°; hydrogen bond O9-H···N10 2.17 Å | 0.00 |
| 2 | C6-C7-C8-O9 175°; C7-C8-O9-H32 177°; C14-C15-C16-N17 -71°; C15-C16-N17-H44 60° | 0.52 |
| 3 | C6-C7-C8-O9 177°; C7-C8-O9-H32 -69°; C14-C15-C16-N17 54°; C15-C16-N17-H44 57° | 1.22 |
| 4 | C6-C7-C8-O9 176°; C7-C8-O9-H32 33°; C14-C15-C16-N17 -68°; C15-C16-N17-H44 167°; hydrogen bond O9-H···N10 2.18 Å | 1.83 |
| 5 | C6-C7-C8-O9 60°; C7-C8-O9-H32 -68°; C14-C15-C16-N17 -71°; C15-C16-N17-H44 61° | 2.28 |